**Enthalpies of homolysis, calculated (isolated molecules, 298.15 K, ±0.5 kcal/mol)**

OCC[SiH2]CC1CO1:

bond	radicals formed	enthalpy of homolysis (kcal/mol)
C-O	[OH] + [CH2]C[SiH2]CC1CO1	95.6
C-C	[CH2]O + [CH2][SiH2]CC1CO1	87.4
C-Si	[CH2]CO + [SiH2]CC1CO1	91.7
C-Si	OCC[SiH2] + [CH2]C1CO1	89.7
C-C	[CH2][SiH2]CCO + [CH]1CO1	97.4
O-H	[O]CC[SiH2]CC1CO1 + [H]	108.2
C-H	O[CH]C[SiH2]CC1CO1 + [H]	92.4
C-H	OC[CH][SiH2]CC1CO1 + [H]	97.0
Si-H	OCC[SiH]CC1CO1 + [H]	93.3
C-H	OCC[SiH2][CH]C1CO1 + [H]	98.8
C-H	OCC[SiH2]C[C]1CO1 + [H]	102.5
C-H	OCC[SiH2]CC1[CH]O1 + [H]	104.7

CN(CC#N)N=O:

bond	radicals formed	enthalpy of homolysis (kcal/mol)
C-N	[CH3] + N#CC[N]N=O	70.0
C-N	C[N]N=O + [CH2]C#N	57.1
C-C	[CH2]N(C)N=O + [C]#N	104.5
N-N	C[N]CC#N + [N]=O	44.0
C-H	[CH2]N(CC#N)N=O + [H]	91.4
C-H	CN([CH]C#N)N=O + [H]	82.3

COCC(C)C(=O)O:

bond	radicals formed	enthalpy of homolysis (kcal/mol)
C-O	[CH3] + CC(C[O])C(=O)O	83.9
C-O	C[O] + [CH2]C(C)C(=O)O	86.3
C-C	[CH2]OC + C[CH]C(=O)O	79.0
C-C	COC[CH]C(=O)O + [CH3]	84.3
C-C	C[CH]COC + O=[C]O	91.9
C-O	COCC(C)[C]=O + [OH]	109.2
C-H	[CH2]OCC(C)C(=O)O + [H]	96.5
C-H	CO[CH]C(C)C(=O)O + [H]	95.8
C-H	COC[C](C)C(=O)O + [H]	91.4
C-H	[CH2]C(COC)C(=O)O + [H]	102.5
O-H	COCC(C)C([O])=O + [H]	109.3